Geometry, computed (gas phase, Å, at the energy minimum):

31
C13H15N3
C 1.7637 1.8292 1.0083
H -3.0081 -3.1496 0.5164
H 3.1878 3.3885 1.3681
H 0.1792 0.0360 3.3962
H -1.2526 -2.2551 -3.4729
C -1.4883 -1.6295 0.5356
C -1.4192 -1.5619 -0.8408
H -0.9316 -0.9955 -4.6578
H 1.5540 1.5055 4.8487
H 3.0590 3.1865 3.8311
C -0.5104 -0.6387 -1.3950
H 1.3017 0.7616 -2.6253
C 2.4596 2.5432 3.2021
C 0.9107 0.8816 1.5766
H -0.1421 1.5139 -3.3071
N 0.2258 0.1500 -0.6040
H 0.7771 0.3338 -4.2638
H -1.8407 -3.2659 1.8463
C 0.0817 0.0009 0.7154
C -2.4156 -2.5787 1.2275
C 2.5328 2.6553 1.8175
H -3.0819 -2.0262 1.8877
H 1.8106 1.9090 -0.0672
N -0.7358 -0.8521 1.3312
C -1.2548 -1.1787 -3.6375
C 0.8417 0.7720 2.9667
C 1.6132 1.5983 3.7733
H -2.0442 -2.1947 -1.4493
C 0.4415 0.5900 -3.2618
N -0.3352 -0.5172 -2.7386
H -2.2796 -0.8114 -3.5275

Structure: Cc1cc(N(C)C)nc(-c2ccccc2)n1

21
C7H9N3O2
H -3.4997 -1.7178 2.2246
O -1.3249 -0.8436 3.1873
N -2.8266 -1.3776 1.5645
C 1.2993 0.5432 0.2139
H 3.2826 0.3773 0.9501
C -1.6536 -0.8965 2.0168
H 2.6588 1.2957 -1.4637
H 2.5775 1.9838 1.1056
N -1.1605 -0.4886 -0.3398
C -0.3302 -0.0459 -1.2796
H 0.8098 0.1497 2.3025
C -0.7317 -0.4057 0.9284
C 0.5024 0.1040 1.2685
C -0.7788 -0.1023 -2.7038
H 0.0351 -0.4446 -3.3379
N 0.8870 0.4693 -1.0467
H -3.0098 -1.3725 0.5772
H -1.6362 -0.7597 -2.8044
O 3.2872 1.5109 -0.7613
H -1.0590 0.8967 -3.0376
C 2.6712 1.1244 0.4353

Structure: Cc1nc(CO)cc(C(N)=O)n1